Isomers of C12H22OS2 (computed, isolated molecules, 298.15 K, machine-learned potential, ±0.2 kcal/mol):

isomer: ΔH relative to the lowest isomer listed (kcal/mol)
- CCO[C@@H]1CCCC[C@H]2SCCCS[C@@H]12: 0.0
- CCO[C@@H]1CCCC[C@H]2SCCCS[C@H]12: 1.5
- CCO[C@@H]1CCCC[C@@H]2SCCCS[C@H]21: 2.0
- CCO[C@@H]1CCCC[C@@H]2SCCCS[C@@H]21: 3.1